Computed isomers (isolated molecules, 298.15 K):

**C13H14F2N2O2 (±0.04 eV)**

isomer: enthalpy above the lowest of these (eV)
- O=C(CC(=O)[C@H]1Cc2ccccc2CN1)NC(F)F: 0.000
- O=C(N[C@H]1Oc2cccnc2C[C@H]1C(F)F)C1CC1: 0.912
- CC(C)(C(F)F)[C@](O)(c1ccccc1)c1ncno1: 1.591

**C7H8O5 (±0.02 eV)**

- COC(=O)c1coc(O)c1OC: 0.000
- C#CCOC(=O)[C@H](O)OC(C)=O: 0.130
- C#C[C@H](O)C(=O)OCC(=O)OC: 0.512

**C5H5NOSi (±0.016 eV)**

- N#Cc1ccc([SiH3])o1: 0.000
- C#Cc1cc([SiH3])no1: 2.280